# Computed tautomeric equilibria (isolated molecules, 298.15 K, ±2 kJ/mol)

tautomer A: tautomer B; ΔH (A to B) (kJ/mol); ΔG (A to B) (kJ/mol); B at equilibrium (%)
- C#CC=C1C=CNC(C(=C)C)=N1: C#CCc1ccnc(C(=C)C)n1; -50; -49; >99
- C#CC=C1C=CN=C(C(=C)C)N1: C#CCc1ccnc(C(=C)C)n1; -35; -35; >99